# Computed conformers (isolated molecules, atoms numbered as in the SMILES, hydrogens last, machine-learned potential, ±0.4 kJ/mol)

## OC[C@H](Cl)Cc1cccs1

conformer	shape	energy above the lowest (kJ/mol)
1	H11-O1-C2-C3 -63°; O1-C2-C3-Cl4 65°; C2-C3-C5-C6 -64°; C3-C5-C6-C7 -78°	0.00
2	H11-O1-C2-C3 57°; O1-C2-C3-Cl4 -61°; C2-C3-C5-C6 -175°; C3-C5-C6-C7 -96°	2.79

## OCC(F)CO

conformer	shape	energy above the lowest (kJ/mol)
1	H7-O1-C2-C3 -58°; O1-C2-C3-F4 62°; C2-C3-C5-O6 -180°; C3-C5-O6-H13 58°	0.00
2	H7-O1-C2-C3 43°; O1-C2-C3-F4 61°; C2-C3-C5-O6 61°; C3-C5-O6-H13 62°; hydrogen bond O1-H···O6 2.01 Å	1.41
3	H7-O1-C2-C3 57°; O1-C2-C3-F4 -62°; C2-C3-C5-O6 -66°; C3-C5-O6-H13 -176°	5.52
4	H7-O1-C2-C3 59°; O1-C2-C3-F4 -64°; C2-C3-C5-O6 -67°; C3-C5-O6-H13 -76°	5.90
5	H7-O1-C2-C3 -54°; O1-C2-C3-F4 -165°; C2-C3-C5-O6 -59°; C3-C5-O6-H13 -179°; hydrogen bond O1-H···O6 2.05 Å	6.56